## Conformers (computed, gas phase, atoms numbered as in the SMILES, hydrogens last, ±0.004 eV)

### CC1(OC[C@H]2CCCC[C@H]3[C@H]4CNCC[C@@H]4N[C@@H]23)CC1

{"conformer": "1", "shape": "C1-C2-O3-C4 72°; C2-O3-C4-C5 172°; O3-C4-C5-C6 -177°; C10 on C11 equatorial; N17 on C16 equatorial", "delta_e_ev": 0.000}
{"conformer": "2", "shape": "C1-C2-O3-C4 -70°; C2-O3-C4-C5 -157°; O3-C4-C5-C6 -51°; C10 on C11 equatorial; N17 on C16 equatorial; hydrogen bond N17-H···O3 2.17 Å", "delta_e_ev": 0.020}
{"conformer": "3", "shape": "C1-C2-O3-C4 71°; C2-O3-C4-C5 174°; O3-C4-C5-C6 64°; C10 on C11 equatorial; N17 on C16 equatorial", "delta_e_ev": 0.030}
{"conformer": "4", "shape": "C1-C2-O3-C4 -70°; C2-O3-C4-C5 -163°; O3-C4-C5-C6 67°; C10 on C11 equatorial; N17 on C16 equatorial", "delta_e_ev": 0.042}
{"conformer": "5", "shape": "C1-C2-O3-C4 -71°; C2-O3-C4-C5 -170°; O3-C4-C5-C6 65°; C10 on C11 equatorial; N17 on C16 equatorial", "delta_e_ev": 0.052}

### CC1(OC[C@H]2CCCC[C@H]3[C@@H]4CNCC[C@@H]4N[C@@H]23)CC1

{"conformer": "1", "shape": "C1-C2-O3-C4 -71°; C2-O3-C4-C5 -177°; O3-C4-C5-C6 57°; C10 on C11 axial; N17 on C16 equatorial", "delta_e_ev": 0.000}
{"conformer": "2", "shape": "C1-C2-O3-C4 74°; C2-O3-C4-C5 178°; O3-C4-C5-C6 58°; C10 on C11 axial; N17 on C16 equatorial", "delta_e_ev": 0.006}
{"conformer": "3", "shape": "C1-C2-O3-C4 -72°; C2-O3-C4-C5 -163°; O3-C4-C5-C6 -75°; C10 on C11 axial; N17 on C16 equatorial", "delta_e_ev": 0.044}
{"conformer": "4", "shape": "C1-C2-O3-C4 73°; C2-O3-C4-C5 -180°; O3-C4-C5-C6 -69°; C10 on C11 axial; N17 on C16 equatorial", "delta_e_ev": 0.068}

### CC1(OC[C@H]2CCCC[C@@H]3[C@H]4CNCC[C@H]4N[C@H]23)CC1

{"conformer": "1", "shape": "C1-C2-O3-C4 -73°; C2-O3-C4-C5 -159°; O3-C4-C5-C6 -61°; C10 on C11 axial; N17 on C16 equatorial", "delta_e_ev": 0.000}
{"conformer": "2", "shape": "C1-C2-O3-C4 73°; C2-O3-C4-C5 179°; O3-C4-C5-C6 -59°; C10 on C11 axial; N17 on C16 equatorial", "delta_e_ev": 0.045}
{"conformer": "3", "shape": "C1-C2-O3-C4 -73°; C2-O3-C4-C5 174°; O3-C4-C5-C6 152°; C10 on C11 axial; N17 on C16 equatorial; hydrogen bond N17-H···O3 2.14 Å", "delta_e_ev": 0.069}
{"conformer": "4", "shape": "C1-C2-O3-C4 -74°; C2-O3-C4-C5 -167°; O3-C4-C5-C6 -68°; C10 on C11 equatorial; N17 on C16 axial", "delta_e_ev": 0.164}
{"conformer": "5", "shape": "C1-C2-O3-C4 73°; C2-O3-C4-C5 177°; O3-C4-C5-C6 -68°; C10 on C11 equatorial; N17 on C16 axial", "delta_e_ev": 0.180}